Vibrations, calculated (gas phase, harmonic):

C[C@H](OS(C)(=O)=O)c1ccc(C(F)(F)F)cc1, C10H11F3O3S

Vibrational wavenumbers, cm⁻¹: 8, 26, 38, 50, 92, 140, 154, 190, 210, 222, 243, 268, 274, 304, 335, 368, 397, 407, 412, 462, 508, 527, 543, 562, 585, 618, 637, 649, 750, 759, 769, 812, 829, 859, 864, 943, 980, 987, 993, 995, 1026, 1038, 1088, 1092, 1120, 1154, 1180, 1207, 1210, 1211, 1248, 1320, 1341, 1358, 1362, 1366, 1394, 1419, 1421, 1457, 1464, 1467, 1493, 1505, 1560, 1632, 1670, 3055, 3068, 3107, 3139, 3148, 3174, 3183, 3190, 3191, 3211, 3214
Zero-point energy: 129.0 kcal/mol
Entropy at 298.15 K (vibrations below 60 cm^-1 counted as 60): 536.7 J/(mol K)
Rotational constants (GHz): 0.908, 0.206, 0.192

O=CC(=O)CCC(=O)B(O)O, C5H7BO5

Vibrational wavenumbers, cm⁻¹: 32, 51, 88, 93, 128, 143, 190, 221, 300, 332, 348, 433, 460, 520, 549, 591, 614, 654, 676, 741, 779, 888, 965, 1006, 1013, 1028, 1052, 1099, 1167, 1246, 1288, 1350, 1368, 1372, 1427, 1449, 1463, 1492, 1700, 1759, 1770, 2987, 3046, 3054, 3093, 3117, 3795, 3848
Zero-point energy: 81.2 kcal/mol
Entropy at 298.15 K (vibrations below 60 cm^-1 counted as 60): 448.9 J/(mol K)
Rotational constants (GHz): 2.067, 0.601, 0.591

O=C(O[C@H]1CCCN1)[C@@H]1CNCN1, C8H15N3O2

Vibrational wavenumbers, cm⁻¹: 35, 44, 61, 101, 110, 142, 246, 249, 300, 313, 340, 409, 511, 540, 611, 663, 694, 712, 791, 807, 849, 852, 874, 899, 903, 928, 945, 951, 975, 976, 982, 1016, 1048, 1072, 1102, 1112, 1118, 1147, 1156, 1198, 1227, 1228, 1252, 1264, 1270, 1303, 1318, 1334, 1335, 1354, 1372, 1378, 1400, 1416, 1462, 1470, 1488, 1500, 1505, 1507, 1522, 1539, 1770, 2995, 3054, 3060, 3065, 3068, 3088, 3092, 3110, 3130, 3130, 3133, 3139, 3497, 3498, 3621
Zero-point energy: 153.9 kcal/mol
Entropy at 298.15 K (vibrations below 60 cm^-1 counted as 60): 458.2 J/(mol K)
Rotational constants (GHz): 1.953, 0.416, 0.400

O=C(CCl)NC[C@H]1CO1, C5H8ClNO2

Vibrational wavenumbers, cm⁻¹: 18, 42, 81, 102, 191, 265, 295, 366, 417, 517, 588, 638, 648, 787, 788, 855, 894, 939, 970, 1015, 1063, 1122, 1151, 1168, 1180, 1204, 1258, 1282, 1291, 1310, 1402, 1445, 1461, 1496, 1535, 1579, 1743, 3050, 3111, 3120, 3123, 3143, 3175, 3219, 3617
Zero-point energy: 83.9 kcal/mol
Entropy at 298.15 K (vibrations below 60 cm^-1 counted as 60): 409.4 J/(mol K)
Rotational constants (GHz): 1.983, 0.869, 0.674

Nc1ccc([C@H](O)CS)cc1, C8H11NOS

Vibrational wavenumbers, cm⁻¹: 34, 58, 130, 187, 202, 273, 275, 285, 338, 375, 414, 440, 478, 509, 536, 621, 643, 653, 676, 728, 796, 808, 831, 836, 860, 946, 962, 975, 1021, 1034, 1090, 1117, 1146, 1188, 1197, 1225, 1257, 1305, 1315, 1330, 1354, 1362, 1429, 1464, 1468, 1558, 1634, 1658, 1675, 2691, 3044, 3073, 3132, 3159, 3173, 3179, 3206, 3565, 3667, 3733
Zero-point energy: 112.0 kcal/mol
Entropy at 298.15 K (vibrations below 60 cm^-1 counted as 60): 429.7 J/(mol K)
Rotational constants (GHz): 1.902, 0.520, 0.508